Computed acidities (gas phase, 298.15 K, machine-learned potential, ±0.5 kcal/mol)

**CC(CS(C)(=O)=O)c1ccc(C(=O)CC(N)=O)nn1**

| ion formed | atom | deprotonation enthalpy (kcal/mol) |
| --- | --- | --- |
| CC(CS(C)(=O)=O)c1ccc(C(=O)[CH-]C(N)=O)nn1 | C | 326.5 |
| CC(CS(C)(=O)=O)c1ccc(C(=O)CC([NH-])=O)nn1 | N | 344.4 |
| CC([CH-]S(C)(=O)=O)c1ccc(C(=O)CC(N)=O)nn1 | C | 353.5 |
| [CH2-]S(=O)(=O)CC(C)c1ccc(C(=O)CC(N)=O)nn1 | C | 354.3 |

**CC#Cc1cc[nH]n1**

| ion formed | atom | deprotonation enthalpy (kcal/mol) |
| --- | --- | --- |
| CC#Cc1cc[n-]n1 | N | 348.5 |

**NC(=O)c1ccc(C(F)(F)F)nc1**

| ion formed | atom | deprotonation enthalpy (kcal/mol) |
| --- | --- | --- |
| [NH-]C(=O)c1ccc(C(F)(F)F)nc1 | N | 342.1 |

**CC(C)c1cc2cccc(C3CC3)c2[nH]1**

| ion formed | atom | deprotonation enthalpy (kcal/mol) |
| --- | --- | --- |
| CC(C)c1cc2cccc(C3CC3)c2[n-]1 | N | 346.9 |

**CC#CC=CCOO**

| ion formed | atom | deprotonation enthalpy (kcal/mol) |
| --- | --- | --- |
| CC#CC=CCO[O-] | O | 366.3 |

**CC(=O)OCNC(=O)NCS**

| ion formed | atom | deprotonation enthalpy (kcal/mol) |
| --- | --- | --- |
| CC(=O)OCNC(=O)NC[S-] | S | 343.6 |
| CC(=O)OCNC(=O)[N-]CS | N | 346.6 |
| CC(=O)OC[N-]C(=O)NCS | N | 348.6 |
| [CH2-]C(=O)OCNC(=O)NCS | C | 353.9 |

**O=C(C=Cc1nnoc1C(=O)NCCO)Sc1ccccc1**

| ion formed | atom | deprotonation enthalpy (kcal/mol) |
| --- | --- | --- |
| O=C(C=Cc1nnoc1C(=O)[N-]CCO)Sc1ccccc1 | N | 330.0 |

**CC(C)c1ccnc(O)c1**

| ion formed | atom | deprotonation enthalpy (kcal/mol) |
| --- | --- | --- |
| CC(C)c1ccnc([O-])c1 | O | 348.6 |

**O=CC1CCCC(C(=O)O)O1**

| ion formed | atom | deprotonation enthalpy (kcal/mol) |
| --- | --- | --- |
| O=CC1CCCC(C(=O)[O-])O1 | O | 333.8 |
| O=C[C-]1CCCC(C(=O)O)O1 | C | 351.5 |
| O=CC1CCC[C-](C(=O)O)O1 | C | 363.2 |

**C#CCC=CC=CC=C**

| ion formed | atom | deprotonation enthalpy (kcal/mol) |
| --- | --- | --- |
| [C-]#CCC=CC=CC=C | C | 376.0 |

**NC(=O)C1CCC(=O)C(Cl)C1**

| ion formed | atom | deprotonation enthalpy (kcal/mol) |
| --- | --- | --- |
| [NH-]C(=O)C1CCC(=O)C(Cl)C1 | N | 350.5 |
| NC(=O)C1CCC(=O)[C-](Cl)C1 | C | 351.8 |
| NC(=O)C1C[CH-]C(=O)C(Cl)C1 | C | 352.9 |
| NC(=O)[C-]1CCC(=O)C(Cl)C1 | C | 362.7 |